## Enthalpies of homolysis (computed, isolated molecules, 298.15 K, machine-learned potential, ±2 kJ/mol)

### CC(C)CNC(=O)OCN

{"bond": "C-C", "radicals_formed": "methyl radical, [CH3] + C[CH]CNC(=O)OCN", "enthalpy_of_homolysis_kj_per_mol": 376}
{"bond": "C-C", "radicals_formed": "isopropyl radical, C[CH]C + [CH2]NC(=O)OCN", "enthalpy_of_homolysis_kj_per_mol": 344}
{"bond": "C-N", "radicals_formed": "[CH2]C(C)C + [NH]C(=O)OCN", "enthalpy_of_homolysis_kj_per_mol": 406}
{"bond": "C-N", "radicals_formed": "CC(C)C[NH] + NCO[C]=O", "enthalpy_of_homolysis_kj_per_mol": 427}
{"bond": "C-O", "radicals_formed": "CC(C)CN[C]=O + NC[O]", "enthalpy_of_homolysis_kj_per_mol": 419}
{"bond": "C-O", "radicals_formed": "CC(C)CNC([O])=O + [CH2]N", "enthalpy_of_homolysis_kj_per_mol": 370}
{"bond": "C-N", "radicals_formed": "[CH2]OC(=O)NCC(C)C + amino radical, [NH2]", "enthalpy_of_homolysis_kj_per_mol": 384}
{"bond": "C-H", "radicals_formed": "[CH2]C(C)CNC(=O)OCN + hydrogen atom, [H]", "enthalpy_of_homolysis_kj_per_mol": 426}
{"bond": "C-H", "radicals_formed": "C[C](C)CNC(=O)OCN + hydrogen atom, [H]", "enthalpy_of_homolysis_kj_per_mol": 408}
{"bond": "C-H", "radicals_formed": "CC(C)[CH]NC(=O)OCN + hydrogen atom, [H]", "enthalpy_of_homolysis_kj_per_mol": 397}
{"bond": "N-H", "radicals_formed": "CC(C)C[N]C(=O)OCN + hydrogen atom, [H]", "enthalpy_of_homolysis_kj_per_mol": 450}
{"bond": "C-H", "radicals_formed": "CC(C)CNC(=O)O[CH]N + hydrogen atom, [H]", "enthalpy_of_homolysis_kj_per_mol": 413}
{"bond": "N-H", "radicals_formed": "CC(C)CNC(=O)OC[NH] + hydrogen atom, [H]", "enthalpy_of_homolysis_kj_per_mol": 439}

### C=C(C)COP(=O)(O)OC

{"bond": "C-C", "radicals_formed": "C=[C]COP(=O)(O)OC + methyl radical, [CH3]", "enthalpy_of_homolysis_kj_per_mol": 425}
{"bond": "C-C", "radicals_formed": "C=[C]C + [CH2]OP(=O)(O)OC", "enthalpy_of_homolysis_kj_per_mol": 414}
{"bond": "C-O", "radicals_formed": "[CH2]C(=C)C + COP([O])(=O)O", "enthalpy_of_homolysis_kj_per_mol": 331}
{"bond": "O-P", "radicals_formed": "C=C(C)C[O] + CO[P](=O)O", "enthalpy_of_homolysis_kj_per_mol": 472}
{"bond": "O-P", "radicals_formed": "C=C(C)CO[P](=O)OC + hydroxyl radical, [OH]", "enthalpy_of_homolysis_kj_per_mol": 518}
{"bond": "O-P", "radicals_formed": "C=C(C)CO[P](=O)O + methoxy radical, C[O]", "enthalpy_of_homolysis_kj_per_mol": 472}
{"bond": "C-O", "radicals_formed": "C=C(C)COP([O])(=O)O + methyl radical, [CH3]", "enthalpy_of_homolysis_kj_per_mol": 379}
{"bond": "C-H", "radicals_formed": "[CH]=C(C)COP(=O)(O)OC + hydrogen atom, [H]", "enthalpy_of_homolysis_kj_per_mol": 471}
{"bond": "C-H", "radicals_formed": "[CH2]C(=C)COP(=O)(O)OC + hydrogen atom, [H]", "enthalpy_of_homolysis_kj_per_mol": 374}
{"bond": "C-H", "radicals_formed": "C=C(C)[CH]OP(=O)(O)OC + hydrogen atom, [H]", "enthalpy_of_homolysis_kj_per_mol": 356}
{"bond": "O-H", "radicals_formed": "C=C(C)COP([O])(=O)OC + hydrogen atom, [H]", "enthalpy_of_homolysis_kj_per_mol": 476}
{"bond": "C-H", "radicals_formed": "[CH2]OP(=O)(O)OCC(=C)C + hydrogen atom, [H]", "enthalpy_of_homolysis_kj_per_mol": 418}

### CC(=O)NCC(=O)Nc1cccc(F)c1

{"bond": "C-C", "radicals_formed": "methyl radical, [CH3] + O=[C]NCC(=O)Nc1cccc(F)c1", "enthalpy_of_homolysis_kj_per_mol": 383}
{"bond": "C-N", "radicals_formed": "acetyl radical, C[C]=O + [NH]CC(=O)Nc1cccc(F)c1", "enthalpy_of_homolysis_kj_per_mol": 404}
{"bond": "C-N", "radicals_formed": "CC([NH])=O + [CH2]C(=O)Nc1cccc(F)c1", "enthalpy_of_homolysis_kj_per_mol": 396}
{"bond": "C-C", "radicals_formed": "[CH2]NC(C)=O + O=[C]Nc1cccc(F)c1", "enthalpy_of_homolysis_kj_per_mol": 353}
{"bond": "C-N", "radicals_formed": "CC(=O)NC[C]=O + [NH]c1cccc(F)c1", "enthalpy_of_homolysis_kj_per_mol": 370}
{"bond": "C-N", "radicals_formed": "CC(=O)NCC([NH])=O + Fc1c[c]ccc1", "enthalpy_of_homolysis_kj_per_mol": 474}
{"bond": "C-F", "radicals_formed": "CC(=O)NCC(=O)Nc1c[c]ccc1 + fluorine atom, [F]", "enthalpy_of_homolysis_kj_per_mol": 530}
{"bond": "C-H", "radicals_formed": "[CH2]C(=O)NCC(=O)Nc1cccc(F)c1 + hydrogen atom, [H]", "enthalpy_of_homolysis_kj_per_mol": 414}
{"bond": "N-H", "radicals_formed": "CC(=O)[N]CC(=O)Nc1cccc(F)c1 + hydrogen atom, [H]", "enthalpy_of_homolysis_kj_per_mol": 456}
{"bond": "C-H", "radicals_formed": "CC(=O)N[CH]C(=O)Nc1cccc(F)c1 + hydrogen atom, [H]", "enthalpy_of_homolysis_kj_per_mol": 360}
{"bond": "N-H", "radicals_formed": "CC(=O)NCC(=O)[N]c1cccc(F)c1 + hydrogen atom, [H]", "enthalpy_of_homolysis_kj_per_mol": 423}
{"bond": "C-H", "radicals_formed": "CC(=O)NCC(=O)Nc1[c]ccc(F)c1 + hydrogen atom, [H]", "enthalpy_of_homolysis_kj_per_mol": 480}
{"bond": "C-H", "radicals_formed": "CC(=O)NCC(=O)Nc1c[c]cc(F)c1 + hydrogen atom, [H]", "enthalpy_of_homolysis_kj_per_mol": 473}
{"bond": "C-H", "radicals_formed": "CC(=O)NCC(=O)Nc1cc[c]c(F)c1 + hydrogen atom, [H]", "enthalpy_of_homolysis_kj_per_mol": 484}
{"bond": "C-H", "radicals_formed": "CC(=O)NCC(=O)Nc1[c]c(F)ccc1 + hydrogen atom, [H]", "enthalpy_of_homolysis_kj_per_mol": 484}

### CC(O)C(=O)OCBr

{"bond": "C-C", "radicals_formed": "methyl radical, [CH3] + O=C([CH]O)OCBr", "enthalpy_of_homolysis_kj_per_mol": 317}
{"bond": "C-O", "radicals_formed": "C[CH]C(=O)OCBr + hydroxyl radical, [OH]", "enthalpy_of_homolysis_kj_per_mol": 379}
{"bond": "C-C", "radicals_formed": "C[CH]O + O=[C]OCBr", "enthalpy_of_homolysis_kj_per_mol": 381}
{"bond": "C-O", "radicals_formed": "CC(O)[C]=O + [O]CBr", "enthalpy_of_homolysis_kj_per_mol": 407}
{"bond": "C-O", "radicals_formed": "CC(O)C([O])=O + [CH2]Br", "enthalpy_of_homolysis_kj_per_mol": 371}
{"bond": "C-Br", "radicals_formed": "[CH2]OC(=O)C(C)O + bromine atom, [Br]", "enthalpy_of_homolysis_kj_per_mol": 285}
{"bond": "C-H", "radicals_formed": "[CH2]C(O)C(=O)OCBr + hydrogen atom, [H]", "enthalpy_of_homolysis_kj_per_mol": 431}
{"bond": "C-H", "radicals_formed": "C[C](O)C(=O)OCBr + hydrogen atom, [H]", "enthalpy_of_homolysis_kj_per_mol": 340}
{"bond": "O-H", "radicals_formed": "CC([O])C(=O)OCBr + hydrogen atom, [H]", "enthalpy_of_homolysis_kj_per_mol": 461}
{"bond": "C-H", "radicals_formed": "CC(O)C(=O)O[CH]Br + hydrogen atom, [H]", "enthalpy_of_homolysis_kj_per_mol": 418}

### CP(C)C1C(=O)NC(=O)C1[Si](C)(C)C

{"bond": "C-P", "radicals_formed": "methyl radical, [CH3] + C[P]C1C(=O)NC(=O)C1[Si](C)(C)C", "enthalpy_of_homolysis_kj_per_mol": 315}
{"bond": "C-P", "radicals_formed": "C[P]C + C[Si](C)(C)C1[CH]C(=O)NC1=O", "enthalpy_of_homolysis_kj_per_mol": 280}
{"bond": "C-Si", "radicals_formed": "CP(C)C1[CH]C(=O)NC1=O + C[Si](C)C", "enthalpy_of_homolysis_kj_per_mol": 366}
{"bond": "C-Si", "radicals_formed": "C[Si](C)C1C(=O)NC(=O)C1P(C)C + methyl radical, [CH3]", "enthalpy_of_homolysis_kj_per_mol": 390}
{"bond": "C-H", "radicals_formed": "[CH2]P(C)C1C(=O)NC(=O)C1[Si](C)(C)C + hydrogen atom, [H]", "enthalpy_of_homolysis_kj_per_mol": 409}
{"bond": "C-H", "radicals_formed": "CP(C)[C]1C(=O)NC(=O)C1[Si](C)(C)C + hydrogen atom, [H]", "enthalpy_of_homolysis_kj_per_mol": 363}
{"bond": "N-H", "radicals_formed": "CP(C)C1C(=O)[N]C(=O)C1[Si](C)(C)C + hydrogen atom, [H]", "enthalpy_of_homolysis_kj_per_mol": 490}
{"bond": "C-H", "radicals_formed": "CP(C)C1[C]([Si](C)(C)C)C(=O)NC1=O + hydrogen atom, [H]", "enthalpy_of_homolysis_kj_per_mol": 379}
{"bond": "C-H", "radicals_formed": "[CH2][Si](C)(C)C1C(=O)NC(=O)C1P(C)C + hydrogen atom, [H]", "enthalpy_of_homolysis_kj_per_mol": 424}

### CN(C)c1cccc(S(=O)(=O)NCO)c1

{"bond": "C-N", "radicals_formed": "methyl radical, [CH3] + C[N]c1cccc(S(=O)(=O)NCO)c1", "enthalpy_of_homolysis_kj_per_mol": 299}
{"bond": "C-N", "radicals_formed": "C[N]C + O=S(=O)(NCO)c1c[c]ccc1", "enthalpy_of_homolysis_kj_per_mol": 403}
{"bond": "C-S", "radicals_formed": "CN(C)c1c[c]ccc1 + O=[S](=O)NCO", "enthalpy_of_homolysis_kj_per_mol": 368}
{"bond": "N-S", "radicals_formed": "CN(C)c1cccc([S](=O)=O)c1 + [NH]CO", "enthalpy_of_homolysis_kj_per_mol": 316}
{"bond": "C-N", "radicals_formed": "CN(C)c1cccc(S([NH])(=O)=O)c1 + [CH2]O", "enthalpy_of_homolysis_kj_per_mol": 385}
{"bond": "C-O", "radicals_formed": "[CH2]NS(=O)(=O)c1cccc(N(C)C)c1 + hydroxyl radical, [OH]", "enthalpy_of_homolysis_kj_per_mol": 398}
{"bond": "C-H", "radicals_formed": "[CH2]N(C)c1cccc(S(=O)(=O)NCO)c1 + hydrogen atom, [H]", "enthalpy_of_homolysis_kj_per_mol": 380}
{"bond": "C-H", "radicals_formed": "CN(C)c1[c]ccc(S(=O)(=O)NCO)c1 + hydrogen atom, [H]", "enthalpy_of_homolysis_kj_per_mol": 467}
{"bond": "C-H", "radicals_formed": "CN(C)c1c[c]cc(S(=O)(=O)NCO)c1 + hydrogen atom, [H]", "enthalpy_of_homolysis_kj_per_mol": 472}
{"bond": "C-H", "radicals_formed": "CN(C)c1cc[c]c(S(=O)(=O)NCO)c1 + hydrogen atom, [H]", "enthalpy_of_homolysis_kj_per_mol": 484}
{"bond": "N-H", "radicals_formed": "CN(C)c1cccc(S(=O)(=O)[N]CO)c1 + hydrogen atom, [H]", "enthalpy_of_homolysis_kj_per_mol": 440}
{"bond": "C-H", "radicals_formed": "CN(C)c1cccc(S(=O)(=O)N[CH]O)c1 + hydrogen atom, [H]", "enthalpy_of_homolysis_kj_per_mol": 396}
{"bond": "O-H", "radicals_formed": "CN(C)c1cccc(S(=O)(=O)NC[O])c1 + hydrogen atom, [H]", "enthalpy_of_homolysis_kj_per_mol": 451}
{"bond": "C-H", "radicals_formed": "CN(C)c1[c]c(S(=O)(=O)NCO)ccc1 + hydrogen atom, [H]", "enthalpy_of_homolysis_kj_per_mol": 473}

### O=C(O)C1CCCCC1C(F)(F)F

{"bond": "C-O", "radicals_formed": "O=[C]C1CCCCC1C(F)(F)F + hydroxyl radical, [OH]", "enthalpy_of_homolysis_kj_per_mol": 459}
{"bond": "C-C", "radicals_formed": "O=[C]O + FC(F)(F)C1[CH]CCCC1", "enthalpy_of_homolysis_kj_per_mol": 379}
{"bond": "C-C", "radicals_formed": "O=C(O)C1[CH]CCCC1 + F[C](F)F", "enthalpy_of_homolysis_kj_per_mol": 416}
{"bond": "C-F", "radicals_formed": "O=C(O)C1CCCCC1[C](F)F + fluorine atom, [F]", "enthalpy_of_homolysis_kj_per_mol": 530}
{"bond": "O-H", "radicals_formed": "[O]C(=O)C1CCCCC1C(F)(F)F + hydrogen atom, [H]", "enthalpy_of_homolysis_kj_per_mol": 461}
{"bond": "C-H", "radicals_formed": "O=C(O)[C]1CCCCC1C(F)(F)F + hydrogen atom, [H]", "enthalpy_of_homolysis_kj_per_mol": 386}
{"bond": "C-H", "radicals_formed": "O=C(O)C1[CH]CCCC1C(F)(F)F + hydrogen atom, [H]", "enthalpy_of_homolysis_kj_per_mol": 419}
{"bond": "C-H", "radicals_formed": "O=C(O)C1C[CH]CCC1C(F)(F)F + hydrogen atom, [H]", "enthalpy_of_homolysis_kj_per_mol": 417}
{"bond": "C-H", "radicals_formed": "O=C(O)C1CC[CH]CC1C(F)(F)F + hydrogen atom, [H]", "enthalpy_of_homolysis_kj_per_mol": 417}
{"bond": "C-H", "radicals_formed": "O=C(O)C1CCC[CH]C1C(F)(F)F + hydrogen atom, [H]", "enthalpy_of_homolysis_kj_per_mol": 417}
{"bond": "C-H", "radicals_formed": "O=C(O)C1CCCC[C]1C(F)(F)F + hydrogen atom, [H]", "enthalpy_of_homolysis_kj_per_mol": 418}